# Isomers of C12H15N9O2S (computed, isolated molecules, 298.15 K, machine-learned potential, ±1.4 kJ/mol)

isomer	ΔH relative to the lowest isomer listed (kJ/mol)
O=C([C@@H](CC(=O)n1ncnn1)n1cnnn1)[C@H]1C[C@@H]2SCC[C@@H]2N1	0
O=C([C@@H]1C[C@@H]2SCC[C@@H]2N1)[C@@H](CC(=O)n1ncnn1)n1cnnn1	4
O=C([C@@H](CC(=O)n1ncnn1)n1cnnn1)[C@H]1C[C@H]2SCC[C@@H]2N1	37
O=C([C@@H](CC(=O)n1ncnn1)n1cnnn1)[C@H]1C[C@@H]2SCC[C@H]2N1	39